Reaction energies (calculated, gas phase, 298.15 K, ±0.03 eV):

reaction: type | heat of reaction (eV) | ΔG (eV)
NCOC(=O)NCCc1ccccc1 + chlorine, ClCl → NCOC(=O)NCC(Cl)c1ccccc1 + hydrogen chloride, Cl: chlorination of a saturated carbon | -1.381 | -1.331
NCOC(=O)NCCc1ccccc1 + nitric acid, O[N+](=O)[O-] → NCOC(=O)NCCc1ccc([N+](=O)[O-])cc1 + water, O: nitration of the aromatic ring with nitric acid | -1.416 | -1.328
NCOC(=O)NCCc1ccccc1 + methane, C → CCNC(=O)OCN + toluene, Cc1ccccc1: exchange of groups with methane | 0.171 | 0.007
NCOC(=O)NCCc1ccccc1 + chlorine, ClCl → NC(Cl)OC(=O)NCCc1ccccc1 + hydrogen chloride, Cl: chlorination of a saturated carbon | -1.354 | -1.308
NCOC(=O)NCCc1ccccc1 + nitric acid, O[N+](=O)[O-] → NCOC(=O)NCCc1cccc([N+](=O)[O-])c1 + water, O: nitration of the aromatic ring with nitric acid | -1.330 | -1.258
NCOC(=O)NCCc1ccccc1 + chlorine, ClCl → NCOC(=O)NCCc1ccccc1Cl + hydrogen chloride, Cl: chlorination of the aromatic ring | -1.307 | -1.269
NCOC(=O)NCCc1ccccc1 + chlorine, ClCl → NCOC(=O)NCCc1ccc(Cl)cc1 + hydrogen chloride, Cl: chlorination of the aromatic ring | -1.275 | -1.251
NCOC(=O)NCCc1ccccc1 + water, O → NCCc1ccccc1 + NCOC(=O)O: hydrolysis of the C(=O)-N bond | 0.382 | 0.304
NCOC(=O)NCF + chlorine, ClCl → NCOC(=O)NC(F)Cl + hydrogen chloride, Cl: chlorination of a saturated carbon | -1.217 | -1.219
NCOC(=O)NCF + water, O → NCO + O=C(O)NCF: hydrolysis of the C(=O)-O bond | 0.193 | 0.123
NCOC(=O)NCF + water, O → NCF + NCOC(=O)O: hydrolysis of the C(=O)-N bond | 0.201 | 0.136
NCOC(=O)NCF + chlorine, ClCl → NC(Cl)OC(=O)NCF + hydrogen chloride, Cl: chlorination of a saturated carbon | -1.278 | -1.266
NCOC(=O)NCO + water, O → NCO + NCOC(=O)O: hydrolysis of the C(=O)-N bond | 0.352 | 0.292
NCOC(=O)NCO + chlorine, ClCl → NC(Cl)OC(=O)NCO + hydrogen chloride, Cl: chlorination of a saturated carbon | -1.322 | -1.293
NCOC(=O)NCO + chlorine, ClCl → NCOC(=O)NC(O)Cl + hydrogen chloride, Cl: chlorination of a saturated carbon | -1.374 | -1.331
NCOC(=O)NCO + water, O → NCO + O=C(O)NCO: hydrolysis of the C(=O)-O bond | 0.152 | 0.102
NCOC(=O)NCO → NCOC(=O)NC=O + hydrogen, [H][H]: loss of hydrogen from the alcohol | 0.403 | 0.023
NCOC(=O)NCS + water, O → NCO + O=C(O)NCS: hydrolysis of the C(=O)-O bond | 0.156 | 0.104
NCOC(=O)NCS + chlorine, ClCl → NC(Cl)OC(=O)NCS + hydrogen chloride, Cl: chlorination of a saturated carbon | -1.322 | -1.282
NCOC(=O)NCS + chlorine, ClCl → NCOC(=O)NC(S)Cl + hydrogen chloride, Cl: chlorination of a saturated carbon | -1.169 | -1.148
NCOC(=O)NCS + water, O → NCOC(=O)O + NCS: hydrolysis of the C(=O)-N bond | 0.323 | 0.263